Geometry of C=CC[C@@H](C=C)C[C@@H](C=C)[N+](=O)[O-], C10H15NO2, calculated (isolated molecules, Å, at the energy minimum):

28
C=CC[C@@H](C=C)C[C@@H](C=C)[N+](=O)[O-] C10H15NO2
C -2.1772 -0.8864 1.9191
C -2.3048 -0.1410 0.8221
C -1.4258 1.0188 0.4725
C -0.8102 0.8862 -0.9232
C 0.0302 2.0695 -1.3208
C 0.3063 3.1314 -0.5669
C -0.0472 -0.4365 -1.1110
C 0.9936 -0.7649 -0.0480
C 1.6427 -2.0901 -0.2942
C 1.5804 -3.0886 0.5829
N 2.0765 0.2893 -0.0396
O 2.2570 0.9045 0.9981
O 2.7048 0.4473 -1.0743
H -1.4049 -0.6798 2.6499
H -2.8476 -1.7085 2.1240
H -3.0969 -0.3745 0.1167
H -2.0172 1.9376 0.4920
H -0.6449 1.1331 1.2275
H -1.6387 0.8392 -1.6401
H 0.4464 2.0192 -2.3218
H -0.0592 3.2328 0.4450
H 0.9280 3.9289 -0.9463
H 0.4371 -0.4492 -2.0888
H -0.7563 -1.2653 -1.0876
H 0.5708 -0.7308 0.9513
H 2.1542 -2.2039 -1.2419
H 2.0308 -4.0472 0.3725
H 1.0723 -2.9712 1.5308

Rotational constants (GHz): 0.844, 0.768, 0.499